**Conformers (computed, gas phase, atoms numbered as in the SMILES, hydrogens last, ±0.4 kJ/mol)**

CNNCc1cnnc(C)c1

| conformer | shape | ΔE (kJ/mol) |
| --- | --- | --- |
| 1 | C1-N2-N3-C4 -164°; N2-N3-C4-C5 74°; N3-C4-C5-C6 -164° | 0.0 |
| 2 | C1-N2-N3-C4 -163°; N2-N3-C4-C5 -62°; N3-C4-C5-C6 88° | 0.3 |
| 3 | C1-N2-N3-C4 -160°; N2-N3-C4-C5 70°; N3-C4-C5-C6 38° | 1.4 |
| 4 | C1-N2-N3-C4 -166°; N2-N3-C4-C5 -179°; N3-C4-C5-C6 129° | 1.6 |
| 5 | C1-N2-N3-C4 -166°; N2-N3-C4-C5 -179°; N3-C4-C5-C6 -58° | 2.7 |

CNNc1c(CC(F)F)ccc(S(C)(=O)=O)c1CC=O

| conformer | shape | ΔE (kJ/mol) |
| --- | --- | --- |
| 1 | C1-N2-N3-C4 87°; N2-N3-C4-C5 61°; C4-C5-C6-C7 -102°; C5-C6-C7-F8 176°; C11-C12-S13-C14 106°; hydrogen bond N3-H···O20 2.19 Å | 0.0 |
| 2 | C1-N2-N3-C4 144°; N2-N3-C4-C5 98°; C4-C5-C6-C7 89°; C5-C6-C7-F8 -67°; C11-C12-S13-C14 -84° | 2.4 |
| 3 | C1-N2-N3-C4 -75°; N2-N3-C4-C5 122°; C4-C5-C6-C7 88°; C5-C6-C7-F8 55°; C11-C12-S13-C14 98° | 7.8 |
| 4 | C1-N2-N3-C4 157°; N2-N3-C4-C5 -63°; C4-C5-C6-C7 -166°; C5-C6-C7-F8 61°; C11-C12-S13-C14 4° | 8.5 |
| 5 | C1-N2-N3-C4 -159°; N2-N3-C4-C5 66°; C4-C5-C6-C7 158°; C5-C6-C7-F8 68°; C11-C12-S13-C14 8°; hydrogen bond N3-H···O20 2.16 Å | 11.6 |

CNNc1cc(C#N)n([C@@H](O)OC(C)=O)c1COc1c[nH]c(O)c1

| conformer | shape | ΔE (kJ/mol) |
| --- | --- | --- |
| 1 | C1-N2-N3-C4 87°; N2-N3-C4-C5 33°; C6-N9-C10-O11 132°; N9-C10-O11-H32 -174°; N9-C10-O12-C13 176°; hydrogen bond O11-H···O15 2.08 Å | 0.0 |
| 2 | C1-N2-N3-C4 91°; N2-N3-C4-C5 -24°; C6-N9-C10-O11 119°; N9-C10-O11-H32 -173°; N9-C10-O12-C13 174°; hydrogen bond O11-H···O15 2.09 Å | 4.6 |
| 3 | C1-N2-N3-C4 82°; N2-N3-C4-C5 74°; C6-N9-C10-O11 116°; N9-C10-O11-H32 52°; N9-C10-O12-C13 75° | 4.7 |
| 4 | C1-N2-N3-C4 160°; N2-N3-C4-C5 -22°; C6-N9-C10-O11 102°; N9-C10-O11-H32 56°; N9-C10-O12-C13 156° | 8.9 |
| 5 | C1-N2-N3-C4 159°; N2-N3-C4-C5 -16°; C6-N9-C10-O11 -102°; N9-C10-O11-H32 61°; N9-C10-O12-C13 83° | 23.9 |

CNNc1ncc(/C(F)=N/OCCOC(C)=O)s1

| conformer | shape | ΔE (kJ/mol) |
| --- | --- | --- |
| 1 | C1-N2-N3-C4 -89°; N2-N3-C4-N5 11°; C6-C7-C8-F9 0°; C8-N10-O11-C12 178°; N10-O11-C12-C13 174° | 0.0 |
| 2 | C1-N2-N3-C4 89°; N2-N3-C4-N5 -12°; C6-C7-C8-F9 -2°; C8-N10-O11-C12 177°; N10-O11-C12-C13 -179° | 0.1 |
| 3 | C1-N2-N3-C4 -88°; N2-N3-C4-N5 11°; C6-C7-C8-F9 1°; C8-N10-O11-C12 -176°; N10-O11-C12-C13 74° | 1.4 |
| 4 | C1-N2-N3-C4 145°; N2-N3-C4-N5 163°; C6-C7-C8-F9 -2°; C8-N10-O11-C12 -171°; N10-O11-C12-C13 83° | 3.4 |
| 5 | C1-N2-N3-C4 -146°; N2-N3-C4-N5 -164°; C6-C7-C8-F9 167°; C8-N10-O11-C12 172°; N10-O11-C12-C13 -86° | 5.4 |